**Reaction enthalpies from bond strengths, calculated (isolated molecules, 298.15 K, bond dissociation enthalpies in kJ/mol, ±2 kJ/mol)**

C=COC(S)C=C + OO → O + C=COC(S)C=CO: ΔH -287.3 kJ/mol
  broken: H-C in C=COC(S)C=C 470.7, O-O in OO 209.5
  formed: H-O in O 496.4, C-O in C=COC(S)C=CO 471.1

COCOCOCCl + N → NCOCOCCl + CO: ΔH 12.6 kJ/mol
  broken: C-O in COCOCOCCl 374.4, N-H in N 448.6
  formed: C-N in NCOCOCCl 372.3, O-H in CO 438.1